## Bond dissociation enthalpies, calculated (isolated molecules, 298.15 K, ±2 kJ/mol)

### C#CC1CCC(OC)CC1

bond: radicals formed; bond dissociation enthalpy (kJ/mol)
C-H: [C]#CC1CCC(OC)CC1 + [H]; 557
C-C: [C]#C + COC1CC[CH]CC1; 521
C-H: C#CC1[CH]CC(OC)CC1 + [H]; 418
C-H: C#CC1C[CH]C(OC)CC1 + [H]; 417
C-H: C#CC1CCC(O[CH2])CC1 + [H]; 400
C-H: C#CC1CC[C](OC)CC1 + [H]; 398
C-H: C#C[C]1CCC(OC)CC1 + [H]; 365
C-O: C#CC1CC[CH]CC1 + C[O]; 362
C-O: C#CC1CCC([O])CC1 + [CH3]; 350

### C#CC1CCC(S(C)(=O)=O)CC1

C-H: [C]#CC1CCC(S(C)(=O)=O)CC1 + [H]; 556
C-C: [C]#C + CS(=O)(=O)C1CC[CH]CC1; 522
C-H: C#CC1CCC(S([CH2])(=O)=O)CC1 + [H]; 439
C-H: C#CC1[CH]CC(S(C)(=O)=O)CC1 + [H]; 420
C-H: C#CC1C[CH]C(S(C)(=O)=O)CC1 + [H]; 417
C-H: C#CC1CC[C](S(C)(=O)=O)CC1 + [H]; 406
C-H: C#C[C]1CCC(S(C)(=O)=O)CC1 + [H]; 368
C-S: C#CC1CC[CH]CC1 + C[S](=O)=O; 303
C-S: C#CC1CCC([S](=O)=O)CC1 + [CH3]; 298

### C=CC1CCC(Br)CC1

C-H: [CH]=CC1CCC(Br)CC1 + [H]; 465
C-H: C=[C]C1CCC(Br)CC1 + [H]; 452
C-C: [CH]=C + BrC1CC[CH]CC1; 419
C-H: C=CC1[CH]CC(Br)CC1 + [H]; 416
C-H: C=CC1CC[C](Br)CC1 + [H]; 408
C-H: C=CC1C[CH]C(Br)CC1 + [H]; 402
C-H: C=C[C]1CCC(Br)CC1 + [H]; 351
C-Br: C=CC1CC[CH]CC1 + [Br]; 303

### C=CC1CCC(C(=O)OC)CC1

C-H: [CH]=CC1CCC(C(=O)OC)CC1 + [H]; 465
C-H: C=[C]C1CCC(C(=O)OC)CC1 + [H]; 452
C-O: C=CC1CCC([C]=O)CC1 + C[O]; 419
C-C: [CH]=C + COC(=O)C1CC[CH]CC1; 419
C-H: C=CC1C[CH]C(C(=O)OC)CC1 + [H]; 417
C-H: C=CC1[CH]CC(C(=O)OC)CC1 + [H]; 416
C-H: [CH2]OC(=O)C1CCC(C=C)CC1 + [H]; 415
C-C: C=CC1CC[CH]CC1 + CO[C]=O; 389
C-H: C=CC1CC[C](C(=O)OC)CC1 + [H]; 381
C-O: C=CC1CCC(C([O])=O)CC1 + [CH3]; 364
C-H: C=C[C]1CCC(C(=O)OC)CC1 + [H]; 351

### C=CC1CCC(C(C)(C)C)CC1

C-H: [CH]=CC1CCC(C(C)(C)C)CC1 + [H]; 464
C-H: C=[C]C1CCC(C(C)(C)C)CC1 + [H]; 451
C-H: [CH2]C(C)(C)C1CCC(C=C)CC1 + [H]; 425
C-C: [CH]=C + CC(C)(C)C1CC[CH]CC1; 419
C-H: C=CC1[CH]CC(C(C)(C)C)CC1 + [H]; 415
C-H: C=CC1C[CH]C(C(C)(C)C)CC1 + [H]; 411
C-H: C=CC1CC[C](C(C)(C)C)CC1 + [H]; 408
C-C: C=CC1CCC([C](C)C)CC1 + [CH3]; 358
C-H: C=C[C]1CCC(C(C)(C)C)CC1 + [H]; 350
C-C: C=CC1CC[CH]CC1 + C[C](C)C; 348

### C=CC1CCC(C(C)=O)CC1

C-H: [CH]=CC1CCC(C(C)=O)CC1 + [H]; 465
C-H: C=[C]C1CCC(C(C)=O)CC1 + [H]; 451
C-C: [CH]=C + CC(=O)C1CC[CH]CC1; 419
C-H: C=CC1[CH]CC(C(C)=O)CC1 + [H]; 417
C-H: C=CC1C[CH]C(C(C)=O)CC1 + [H]; 414
C-H: [CH2]C(=O)C1CCC(C=C)CC1 + [H]; 402
C-H: C=CC1CC[C](C(C)=O)CC1 + [H]; 372
C-H: C=C[C]1CCC(C(C)=O)CC1 + [H]; 352
C-C: C=CC1CCC([C]=O)CC1 + [CH3]; 351
C-C: C=CC1CC[CH]CC1 + C[C]=O; 345

### C=CC1CCC(C(F)(F)F)CC1

C-F: C=CC1CCC([C](F)F)CC1 + [F]; 535
C-H: [CH]=CC1CCC(C(F)(F)F)CC1 + [H]; 465
C-H: C=[C]C1CCC(C(F)(F)F)CC1 + [H]; 452
C-C: C=CC1CC[CH]CC1 + F[C](F)F; 423
C-C: [CH]=C + FC(F)(F)C1CC[CH]CC1; 419
C-H: C=CC1C[CH]C(C(F)(F)F)CC1 + [H]; 418
C-H: C=CC1CC[C](C(F)(F)F)CC1 + [H]; 417
C-H: C=CC1[CH]CC(C(F)(F)F)CC1 + [H]; 417
C-H: C=C[C]1CCC(C(F)(F)F)CC1 + [H]; 352

### C=CC1CCC(Cl)CC1

C-H: [CH]=CC1CCC(Cl)CC1 + [H]; 465
C-H: C=[C]C1CCC(Cl)CC1 + [H]; 452
C-C: [CH]=C + ClC1CC[CH]CC1; 419
C-H: C=CC1[CH]CC(Cl)CC1 + [H]; 416
C-H: C=CC1C[CH]C(Cl)CC1 + [H]; 411
C-H: C=CC1CC[C](Cl)CC1 + [H]; 404
C-Cl: C=CC1CC[CH]CC1 + [Cl]; 361
C-H: C=C[C]1CCC(Cl)CC1 + [H]; 352